# Conformers of N#CBCCl, calculated (isolated molecules, atoms numbered as in the SMILES, hydrogens last, from a machine-learned potential, ±0.4 kJ/mol)

| conformer | shape | energy above the lowest (kJ/mol) |
| --- | --- | --- |
| 1 | C2-B3-C4-Cl5 -93° | 0.00 |
| 2 | C2-B3-C4-Cl5 -180° | 10.26 |
| 3 | C2-B3-C4-Cl5 -1° | 11.00 |